## Calculated proton affinities (gas phase, 298.15 K, from a machine-learned potential, ±2 kJ/mol)

### CN(C)c1cccc(F)c1O

ion formed: atom, proton affinity (kJ/mol)
C[NH+](C)c1cccc(F)c1O: N, 945

### CN(C)c1cccc(N)c1C(F)(F)F

C[NH+](C)c1cccc(N)c1C(F)(F)F: N, 956
CN(C)c1cccc([NH3+])c1C(F)(F)F: N, 891